Calculated conformers (isolated molecules, atoms numbered as in the SMILES, hydrogens last, machine-learned potential, ±0.1 kcal/mol):

C#C[C@H]1CC[C@H](C(C)=O)C[C@@H]1S(C)(=O)=O:

conformer: shape | relative energy (kcal/mol)
- 1: C5-C6-C7-C8 -180°; C10-C11-S12-C13 162°; C2 on C3 equatorial; C7 on C6 equatorial; S12 on C11 equatorial | 0.00
- 2: C5-C6-C7-C8 87°; C10-C11-S12-C13 163°; C2 on C3 equatorial; C7 on C6 equatorial; S12 on C11 equatorial | 0.57
- 3: C5-C6-C7-C8 -48°; C10-C11-S12-C13 163°; C2 on C3 equatorial; C7 on C6 equatorial; S12 on C11 equatorial | 1.08
- 4: C5-C6-C7-C8 151°; C10-C11-S12-C13 -85°; C2 on C3 equatorial; C7 on C6 equatorial; S12 on C11 equatorial | 2.00
- 5: C5-C6-C7-C8 53°; C10-C11-S12-C13 47°; C2 on C3 equatorial; C7 on C6 equatorial; S12 on C11 equatorial | 2.58

FC(F)(F)/C=C\[C@H]1C[C@H]1Cc1ccccc1:

- 1: F1-C2-C5-C6 -62°; C5-C6-C7-C8 152°; C8-C9-C10-C11 157°; C9-C10-C11-C12 -21° | 0.00
- 2: F1-C2-C5-C6 -61°; C5-C6-C7-C8 149°; C8-C9-C10-C11 166°; C9-C10-C11-C12 -61° | 0.25
- 3: F1-C2-C5-C6 -64°; C5-C6-C7-C8 152°; C8-C9-C10-C11 159°; C9-C10-C11-C12 83° | 0.47

FC(F)(F)/C=C\[C@H]1C[C@@H]1Cc1ccccc1:

- 1: F1-C2-C5-C6 -63°; C5-C6-C7-C8 153°; C8-C9-C10-C11 -35°; C9-C10-C11-C12 92° | 0.00
- 2: F1-C2-C5-C6 -59°; C5-C6-C7-C8 147°; C8-C9-C10-C11 -159°; C9-C10-C11-C12 -100° | 0.02
- 3: F1-C2-C5-C6 -4°; C5-C6-C7-C8 155°; C8-C9-C10-C11 -154°; C9-C10-C11-C12 79° | 0.66
- 4: F1-C2-C5-C6 5°; C5-C6-C7-C8 153°; C8-C9-C10-C11 -159°; C9-C10-C11-C12 66° | 0.68
- 5: F1-C2-C5-C6 -41°; C5-C6-C7-C8 -140°; C8-C9-C10-C11 -38°; C9-C10-C11-C12 -90° | 2.47

C1C[C@H]2[C@@H](C1)[C@H]2[C@H]1CO1:

conformer: shape; relative energy (kcal/mol)
- 1: C4-C6-C7-C8 -111°; 0.00
- 2: C4-C6-C7-C8 127°; 0.29
- 3: C4-C6-C7-C8 -159°; 0.54
- 4: C4-C6-C7-C8 132°; 3.69
- 5: C4-C6-C7-C8 54°; 5.19

CC[C@]1(C(C)(C)C)CCC[C@@H](SC[C@@H]2CC[C@H](Br)[C@H](C(C)C)S2)C1:

conformer: shape | relative energy (kcal/mol)
- 1: C1-C2-C3-C4 89°; C2-C3-C4-C5 71°; C10-C11-S12-C13 -177°; C11-S12-C13-C14 -94°; S12-C13-C14-C15 -80°; C2 on C3 axial; C4 on C3 equatorial; S12 on C11 equatorial; C13 on C14 equatorial; Br18 on C17 axial; C20 on C19 equatorial | 0.00
- 2: C1-C2-C3-C4 -61°; C2-C3-C4-C5 -41°; C10-C11-S12-C13 -141°; C11-S12-C13-C14 -66°; S12-C13-C14-C15 -62°; C2 on C3 axial; C4 on C3 equatorial; S12 on C11 equatorial; C13 on C14 equatorial; Br18 on C17 axial; C20 on C19 equatorial | 0.28
- 3: C1-C2-C3-C4 -89°; C2-C3-C4-C5 169°; C10-C11-S12-C13 87°; C11-S12-C13-C14 -79°; S12-C13-C14-C15 -139°; C2 on C3 axial; C4 on C3 equatorial; S12 on C11 equatorial; C13 on C14 equatorial; Br18 on C17 axial; C20 on C19 equatorial | 2.53
- 4: C1-C2-C3-C4 -61°; C2-C3-C4-C5 -161°; C10-C11-S12-C13 -176°; C11-S12-C13-C14 51°; S12-C13-C14-C15 174°; C2 on C3 axial; C4 on C3 equatorial; S12 on C11 equatorial; C13 on C14 equatorial; Br18 on C17 axial; C20 on C19 equatorial | 2.63
- 5: C1-C2-C3-C4 -61°; C2-C3-C4-C5 -160°; C10-C11-S12-C13 -140°; C11-S12-C13-C14 -63°; S12-C13-C14-C15 -63°; C2 on C3 axial; C4 on C3 equatorial; S12 on C11 equatorial; C13 on C14 equatorial; Br18 on C17 axial; C20 on C19 equatorial | 2.93

C=CO[C@H](/C=C/C)C(=C)C:

- 1: C1-C2-O3-C4 -1°; C2-O3-C4-C5 -167°; O3-C4-C5-C6 -3°; O3-C4-C8-C9 -143° | 0.00
- 2: C1-C2-O3-C4 7°; C2-O3-C4-C5 -82°; O3-C4-C5-C6 -7°; O3-C4-C8-C9 -128° | 0.54
- 3: C1-C2-O3-C4 -174°; C2-O3-C4-C5 -172°; O3-C4-C5-C6 -4°; O3-C4-C8-C9 -130° | 0.81
- 4: C1-C2-O3-C4 1°; C2-O3-C4-C5 -78°; O3-C4-C5-C6 131°; O3-C4-C8-C9 132° | 0.96
- 5: C1-C2-O3-C4 2°; C2-O3-C4-C5 -79°; O3-C4-C5-C6 -147°; O3-C4-C8-C9 -131° | 1.25